A relaxed molecule, computed positions (Å). Atoms in no particular order

Positions:
H1 -3.566 -0.736 -0.074
H2 2.930 0.143 -0.256
C3 2.460 -0.374 0.581
H4 -3.118 -0.335 1.579
C5 0.382 1.784 -0.891
O6 -1.161 0.233 -0.043
H7 1.393 1.297 -2.675
H8 1.146 3.099 -2.346
H9 3.082 -0.300 1.467
H10 2.332 -1.420 0.299
H11 -3.233 -2.037 1.088
C12 -2.948 -1.040 0.768
C13 1.008 2.076 -2.029
O14 0.718 0.535 1.946
C15 1.101 0.197 0.851
C16 -1.505 -1.002 0.376
H17 -1.069 -2.792 0.738
H18 -0.006 2.562 -0.247
N19 -0.646 -1.936 0.398
C20 0.211 0.388 -0.385
H21 0.490 -0.344 -1.143

SMILES: C=C[C@H](OC(C)=N)C(C)=O